Calculated proton affinities of CC(=O)C1=CC(CC(=O)O)C1 (isolated molecules, 298.15 K, machine-learned potential, ±0.02 eV)

| ion formed | atom | proton affinity (eV) |
| --- | --- | --- |
| CC(=[OH+])C1=CC(CC(=O)O)C1 | O | 9.015 |
| CC(=O)C1=CC(CC(O)=[OH+])C1 | O | 8.299 |